Distorted molecules: calculated positions (Å) and forces (kcal/mol/Å, ±0.2); atoms in the order of the SMILES, hydrogens last

N=C(CBr)CCO

Energy above the relaxed shape: 6.0 kcal/mol

atom x y z Fx Fy Fz
N1 -0.713 1.262 0.565 -0.5 0.7 -1.0
C2 -0.195 0.539 -0.350 -1.4 -2.0 8.5
C3 -0.172 0.940 -1.797 0.3 -1.2 0.3
Br4 -1.415 -0.159 -2.819 -0.1 0.0 -0.1
C5 0.466 -0.764 0.001 6.1 -18.6 8.4
C6 0.265 -1.280 1.449 -68.5 127.8 -20.0
O7 0.795 -0.312 2.373 8.5 -20.0 1.3
H8 -1.122 2.112 0.178 0.1 -0.2 0.1
H9 -0.488 1.968 -1.938 0.0 -0.1 0.4
H10 0.803 0.775 -2.246 0.3 0.0 -0.3
H11 0.111 -1.533 -0.690 0.6 0.8 -2.8
H12 1.540 -0.655 -0.174 0.3 0.7 -1.8
H13 0.696 -2.170 1.600 38.1 -71.7 14.4
H14 -0.848 -1.315 1.606 20.2 -9.9 -1.0
H15 0.316 0.516 2.256 -4.1 -6.4 -6.4

Bond to hydrogen, length, relaxed length, force on H away from its neighbour:
N1–H8 1.020 1.020 -0.2
C3–H9 1.085 1.085 -0.1
C3–H10 1.086 1.086 0.4
C5–H11 1.093 1.093 1.0
C5–H12 1.094 1.094 0.7
C6–H13 1.000 1.088 82.4
C6–H14 1.125 1.094 -19.8
O7–H15 0.964 0.964 -2.7

CC(=O)Oc1cc([SiH3])[nH]n1

Energy above the relaxed shape: 35.9 kcal/mol

atom x y z Fx Fy Fz
C1 1.258 0.033 3.596 24.9 51.6 86.8
C2 1.167 -0.191 2.202 -114.1 60.6 -8.1
O3 1.912 -0.630 1.459 97.0 -57.8 -74.9
O4 -0.073 0.316 1.772 -5.0 1.2 -37.4
C5 -0.436 0.329 0.368 24.8 -15.4 84.4
C6 0.189 -0.186 -0.749 -14.7 7.4 -4.8
C7 -0.679 -0.007 -1.770 -71.8 32.4 -19.1
Si8 -0.675 -0.381 -3.597 33.0 29.0 3.8
N9 -1.841 0.643 -1.215 238.7 -91.4 122.4
N10 -1.612 0.782 0.175 -64.0 27.6 -50.4
H11 2.221 -0.340 3.976 -7.9 5.7 -5.4
H12 0.482 -0.492 4.142 -6.3 4.2 -0.6
H13 1.189 1.196 3.850 0.1 -59.6 -14.4
H14 1.109 -0.624 -0.772 47.8 -22.8 -4.9
H15 -1.931 0.182 -4.129 1.2 -3.8 -2.3
H16 0.571 0.341 -4.183 -25.1 -13.6 5.6
H17 -0.508 -1.804 -3.761 -2.8 -13.1 -6.8
H18 -2.607 0.936 -1.555 -155.9 57.8 -73.8

Bond to hydrogen, length, relaxed length, force on H away from its neighbour:
C1–H11 1.100 1.084 -10.7
C1–H12 1.084 1.088 2.2
C1–H13 1.192 1.088 -61.2
C6–H14 1.019 1.072 53.1
Si8–H15 1.476 1.477 -1.6
Si8–H16 1.555 1.473 -28.5
Si8–H17 1.442 1.473 13.4
N9–H18 0.888 1.003 181.8